Computed proton affinities (gas phase, 298.15 K, ±2 kJ/mol)

**O=C(O)C1CCCCC1Br**

| ion formed | atom | proton affinity (kJ/mol) |
| --- | --- | --- |
| OC(=[OH+])C1CCCCC1Br | O | 829 |

**O=C(O)C1CCCCC1C(=O)O**

| ion formed | atom | proton affinity (kJ/mol) |
| --- | --- | --- |
| O=C(O)C1CCCCC1C(O)=[OH+] | O | 878 |

**O=C(O)C1CCCCC1CO**

| ion formed | atom | proton affinity (kJ/mol) |
| --- | --- | --- |
| OCC1CCCCC1C(O)=[OH+] | O | 886 |

**O=C(O)C1CCCCC1Cc1ccccc1**

| ion formed | atom | proton affinity (kJ/mol) |
| --- | --- | --- |
| OC(=[OH+])C1CCCCC1Cc1ccccc1 | O | 857 |

**O=C(O)C1CCCCC1Cl**

| ion formed | atom | proton affinity (kJ/mol) |
| --- | --- | --- |
| OC(=[OH+])C1CCCCC1Cl | O | 832 |

**O=C(O)C1CCCCC1F**

| ion formed | atom | proton affinity (kJ/mol) |
| --- | --- | --- |
| OC(=[OH+])C1CCCCC1F | O | 833 |
| O=C([OH2+])C1CCCCC1F | O | 762 |

**O=C(O)C1CCCCC1O**

| ion formed | atom | proton affinity (kJ/mol) |
| --- | --- | --- |
| OC(=[OH+])C1CCCCC1O | O | 865 |

**O=C(O)C1CCCCC1c1ccccc1**

| ion formed | atom | proton affinity (kJ/mol) |
| --- | --- | --- |
| OC(=[OH+])C1CCCCC1c1ccccc1 | O | 856 |